Calculated conformers of C=CN[C@H](S)[C@H](OC(=O)O)[C@H](C)[C@H]1CCN[C@@H]1C/C=N/O (gas phase, atoms numbered as in the SMILES, hydrogens last, from a machine-learned potential, ±0.1 kcal/mol):

conformer: shape, relative energy (kcal/mol)
1: C1-C2-N3-C4 -11°; C2-N3-C4-S5 -70°; N3-C4-S5-H27 -68°; N3-C4-C6-O7 63°; C4-C6-O7-C8 130°, 0.00
2: C1-C2-N3-C4 -13°; C2-N3-C4-S5 -75°; N3-C4-S5-H27 53°; N3-C4-C6-O7 49°; C4-C6-O7-C8 147°, 1.58
3: C1-C2-N3-C4 -13°; C2-N3-C4-S5 -72°; N3-C4-S5-H27 49°; N3-C4-C6-O7 60°; C4-C6-O7-C8 99°, 1.80
4: C1-C2-N3-C4 14°; C2-N3-C4-S5 -77°; N3-C4-S5-H27 -63°; N3-C4-C6-O7 72°; C4-C6-O7-C8 151°; hydrogen bond N3-H···N16 2.06 Å, 2.74
5: C1-C2-N3-C4 8°; C2-N3-C4-S5 -130°; N3-C4-S5-H27 -167°; N3-C4-C6-O7 55°; C4-C6-O7-C8 106°, 3.91